# Enthalpies of homolysis, computed (gas phase, 298.15 K, ±1.9 kJ/mol)

## [N-]=[N+]=CC(=O)CCO

bond,radicals formed,enthalpy of homolysis (kJ/mol)
O-H,[N-]=[N+]=CC(=O)CC[O] + [H] (hydrogen atom),451
C-H,[N-]=[N+]=[C]C(=O)CCO + [H] (hydrogen atom),440
C-O,[CH2]CC(=O)C=[N+]=[N-] + [OH] (hydroxyl radical),400
C-H,[N-]=[N+]=CC(=O)[CH]CO + [H] (hydrogen atom),398
C-H,[N-]=[N+]=CC(=O)C[CH]O + [H] (hydrogen atom),397
C-C,[CH]=[N+]=[N-] + O=[C]CCO,374
C-C,[N-]=[N+]=C[C]=O + [CH2]CO,357
C-C,[CH2]C(=O)C=[N+]=[N-] + [CH2]O,348

## [N-]=[N+]=CC(=O)CO

bond,radicals formed,enthalpy of homolysis (kJ/mol)
O-H,[N-]=[N+]=CC(=O)C[O] + [H] (hydrogen atom),451
C-H,[N-]=[N+]=[C]C(=O)CO + [H] (hydrogen atom),441
C-C,[CH]=[N+]=[N-] + O=[C]CO,377
C-O,[CH2]C(=O)C=[N+]=[N-] + [OH] (hydroxyl radical),373
C-H,[N-]=[N+]=CC(=O)[CH]O + [H] (hydrogen atom),345
C-C,[N-]=[N+]=C[C]=O + [CH2]O,338

## [N-]=[N+]=CC(=O)COc1ccccc1

bond,radicals formed,enthalpy of homolysis (kJ/mol)
C-H,[N-]=[N+]=CC(=O)COc1[c]cccc1 + [H] (hydrogen atom),481
C-H,[N-]=[N+]=CC(=O)COc1cc[c]cc1 + [H] (hydrogen atom),476
C-H,[N-]=[N+]=CC(=O)COc1c[c]ccc1 + [H] (hydrogen atom),472
C-H,[N-]=[N+]=[C]C(=O)COc1ccccc1 + [H] (hydrogen atom),437
C-O,[N-]=[N+]=CC(=O)C[O] + [c]1ccccc1 (phenyl radical),426
C-H,[N-]=[N+]=CC(=O)[CH]Oc1ccccc1 + [H] (hydrogen atom),379
C-C,[CH]=[N+]=[N-] + O=[C]COc1ccccc1,375
C-C,[N-]=[N+]=C[C]=O + [CH2]Oc1ccccc1,332
C-O,[CH2]C(=O)C=[N+]=[N-] + [O]c1ccccc1 (phenoxy radical),249